A relaxed molecule, computed positions (Å). Atoms in no particular order

13
C4H7BrS
C -0.539 1.272 -0.959
H 1.543 1.126 -0.417
Br 0.855 -2.857 0.252
H 0.901 -0.324 -1.199
C 0.411 -0.132 0.864
C -0.329 -1.434 0.876
H -0.733 2.098 -0.279
S 0.808 0.600 2.256
H -0.358 1.675 -1.953
H -1.433 0.650 -1.008
C 0.678 0.471 -0.486
H -1.165 -1.432 0.182
H -0.642 -1.714 1.873

SMILES: CCC(=S)CBr